**Enthalpies of isomers of C18H24N4O2, calculated (isolated molecules, 298.15 K, ±0.3 kcal/mol)**

isomer	relative enthalpy (kcal/mol)
c1ccc(COCN2COCC[C@H]3CCCc4[nH]nnc4[C@@H]32)cc1	1.8
c1ccc(COCN2COCC[C@H]3CCCc4[nH]nnc4[C@H]32)cc1	0.0